# Calculated conformers (gas phase, atoms numbered as in the SMILES, hydrogens last, ±0.1 kcal/mol)

## CN(c1ccnnn1)[C@]1(C(F)(F)F)CSCN[C@@H]2NCCC[C@H]21

conformer: shape, ΔE (kcal/mol)
1: C1-N2-C3-C4 -27°; C1-N2-C9-C10 24°; N2-C9-C10-F11 160°; N17 on C18 equatorial; C9 on C23 equatorial, 0.00
2: C1-N2-C3-C4 -152°; C1-N2-C9-C10 -88°; N2-C9-C10-F11 70°; N17 on C18 equatorial; C9 on C23 equatorial, 6.44
3: C1-N2-C3-C4 141°; C1-N2-C9-C10 38°; N2-C9-C10-F11 -74°, 6.95
4: C1-N2-C3-C4 -31°; C1-N2-C9-C10 33°; N2-C9-C10-F11 157°, 7.35
5: C1-N2-C3-C4 142°; C1-N2-C9-C10 -162°; N2-C9-C10-F11 161°, 8.43

## CN(c1ccnnn1)[C@]1(C(F)(F)F)CSCN[C@@H]2NCCC[C@@H]21

1: C1-N2-C3-C4 140°; C1-N2-C9-C10 -86°; N2-C9-C10-F11 68°; N17 on C18 axial; C9 on C23 equatorial, 0.00
2: C1-N2-C3-C4 -77°; C1-N2-C9-C10 -39°; N2-C9-C10-F11 -170°; N17 on C18 axial; C9 on C23 equatorial, 1.22
3: C1-N2-C3-C4 -77°; C1-N2-C9-C10 79°; N2-C9-C10-F11 -165°; N17 on C18 axial; C9 on C23 equatorial, 2.03
4: C1-N2-C3-C4 -35°; C1-N2-C9-C10 31°; N2-C9-C10-F11 54°; hydrogen bond N17-H···N8 2.03 Å, 2.15
5: C1-N2-C3-C4 -122°; C1-N2-C9-C10 -172°; N2-C9-C10-F11 -177°; N17 on C18 axial; C9 on C23 equatorial, 5.73

## COC(=O)CNC(=O)OCN(C)C

1: C1-O2-C3-O4 1°; O2-C3-C5-N6 173°; C3-C5-N6-C7 -73°; C5-N6-C7-O8 -17°; N6-C7-O9-C10 179°, 0.00
2: C1-O2-C3-O4 0°; O2-C3-C5-N6 173°; C3-C5-N6-C7 -85°; C5-N6-C7-O8 -18°; N6-C7-O9-C10 178°, 0.06
3: C1-O2-C3-O4 0°; O2-C3-C5-N6 -180°; C3-C5-N6-C7 178°; C5-N6-C7-O8 -179°; N6-C7-O9-C10 -176°, 0.40
4: C1-O2-C3-O4 -1°; O2-C3-C5-N6 166°; C3-C5-N6-C7 -60°; C5-N6-C7-O8 164°; N6-C7-O9-C10 176°, 1.01

## CC(=O)O[C@H](CC=O)CCC#N

1: C1-C2-O4-C5 -173°; C2-O4-C5-C6 -88°; O4-C5-C6-C7 171°; C5-C6-C7-O8 1°; O4-C5-C9-C10 -72°, 0.00
2: C1-C2-O4-C5 177°; C2-O4-C5-C6 -140°; O4-C5-C6-C7 68°; C5-C6-C7-O8 8°; O4-C5-C9-C10 -61°, 0.32
3: C1-C2-O4-C5 179°; C2-O4-C5-C6 -153°; O4-C5-C6-C7 177°; C5-C6-C7-O8 -10°; O4-C5-C9-C10 60°, 0.85
4: C1-C2-O4-C5 -177°; C2-O4-C5-C6 -159°; O4-C5-C6-C7 170°; C5-C6-C7-O8 0°; O4-C5-C9-C10 54°, 0.94
5: C1-C2-O4-C5 -178°; C2-O4-C5-C6 -80°; O4-C5-C6-C7 -58°; C5-C6-C7-O8 -107°; O4-C5-C9-C10 -61°, 1.60

## O=C(O)/C(=N/[C@H]1CCCNC1)c1cnnc2sccc12

1: O1-C2-O3-H21 -180°; O1-C2-C4-N5 176°; C4-N5-C6-C7 125°; C2-C4-C12-C13 -120°; N5 on C6 axial; hydrogen bond O3-H···N5 1.94 Å, 0.00
2: O1-C2-O3-H21 179°; O1-C2-C4-N5 179°; C4-N5-C6-C7 148°; C2-C4-C12-C13 -67°; N5 on C6 axial; hydrogen bond O3-H···N5 1.96 Å, 0.58
3: O1-C2-O3-H21 0°; O1-C2-C4-N5 -169°; C4-N5-C6-C7 122°; C2-C4-C12-C13 108°; N5 on C6 equatorial, 2.80
4: O1-C2-O3-H21 1°; O1-C2-C4-N5 170°; C4-N5-C6-C7 122°; C2-C4-C12-C13 -111°; N5 on C6 equatorial, 2.84
5: O1-C2-O3-H21 -179°; O1-C2-C4-N5 178°; C4-N5-C6-C7 90°; C2-C4-C12-C13 -112°; hydrogen bond O3-H···N5 1.96 Å, 4.72

## O=C(O)/C(=N\[C@H]1CCCNC1)c1cnnc2sccc12

1: O1-C2-O3-H21 0°; O1-C2-C4-N5 100°; C4-N5-C6-C7 108°; C2-C4-C12-C13 -2°; N5 on C6 equatorial, 0.00
2: O1-C2-O3-H21 0°; O1-C2-C4-N5 100°; C4-N5-C6-C7 107°; C2-C4-C12-C13 -8°; N5 on C6 axial, 0.67
3: O1-C2-O3-H21 0°; O1-C2-C4-N5 63°; C4-N5-C6-C7 138°; C2-C4-C12-C13 -148°; N5 on C6 equatorial, 1.05
4: O1-C2-O3-H21 155°; O1-C2-C4-N5 -102°; C4-N5-C6-C7 -147°; C2-C4-C12-C13 1°; N5 on C6 axial; hydrogen bond O3-H···N10 1.82 Å, 2.54